# Interaction energies, calculated (gas phase, molecules kept rigid in the shapes that they have in contact, zero with the same shapes far apart, machine-learned potential, ±0.1 kcal/mol)

## CC(=O)/C=C/N and C#N, O···H

distance (Å),interaction energy (kcal/mol)
1.54,-3.6
1.74,-7.2
1.94,-8.0
2.14,-7.6
2.34,-6.7
2.64,-5.4
2.94,-4.2
3.44,-2.9
3.94,-2.0
4.94,-1.1
5.94,-0.7
7.94,-0.3

## ClC(Cl)Cl and Oc1ccccc1, Cl···C

distance (Å),interaction energy (kcal/mol)
3.20,-2.8
3.40,-5.2
3.60,-5.8
3.80,-5.5
4.00,-4.8
4.30,-3.7
4.60,-2.8
5.10,-1.7
5.60,-1.1
6.60,-0.5
7.60,-0.2
9.60,-0.1

## C=C=CC1CC1 and O=c1cccc[nH]1, C···H

distance (Å),interaction energy (kcal/mol)
1.95,-3.0
2.15,-6.1
2.35,-6.8
2.55,-6.4
2.75,-5.6
3.05,-4.3
3.35,-3.2
3.85,-1.9
4.35,-1.2
5.35,-0.5
6.35,-0.3
8.35,-0.1

## ClCC1CC1 and ClC(Cl)Cl, Cl···Cl

distance (Å),interaction energy (kcal/mol)
3.57,-2.7
3.77,-4.2
3.97,-4.5
4.17,-4.3
4.37,-3.8
4.67,-3.0
4.97,-2.3
5.47,-1.4
5.97,-0.9
6.97,-0.4
7.97,-0.2
9.97,0.0

## CC[P@@H]C and S, P···S

distance (Å),interaction energy (kcal/mol)
3.43,-1.6
3.63,-2.6
3.83,-2.9
4.03,-2.7
4.23,-2.4
4.53,-1.9
4.83,-1.4
5.33,-0.8
5.83,-0.5
6.83,-0.2
7.83,-0.1
9.83,0.0

## C/N=C(/C)S and CNC, S···N

distance (Å),interaction energy (kcal/mol)
2.98,-3.0
3.18,-5.6
3.38,-6.2
3.58,-5.9
3.78,-5.2
4.08,-4.0
4.38,-3.0
4.88,-1.8
5.38,-1.1
6.38,-0.5
7.38,-0.3
9.38,-0.1